Calculated molecules in contact (gas phase, best geometry found, against the relaxed molecules far apart, machine-learned potential, ±0.004 eV)

pair: energy gained on contact (eV) | closest contact
N[C@@H](Cl)C(=O)O with CC(N)=O: 0.390 | H···O 1.94 Å
CC[C@@H](Br)CF with CF: 0.143 | F···H 2.46 Å
FC=C=CCF with N: 0.164 | F···H 2.31 Å
C=O with CS(C)=O: 0.279 | H···O 2.24 Å
ClC[C@@H]1CO1 with OC=O: 0.444 | O···H 1.75 Å
C[O-] with COC: 0.555 | O···H 2.08 Å